## Bonds broken and formed (calculated, isolated molecules, 298.15 K, bond dissociation enthalpies in kJ/mol, machine-learned potential, ±1.8 kJ/mol)

O=C(c1ccc(F)cc1)C1CO1 + methane, C -> fluoromethane, CF + O=C(c1ccccc1)C1CO1
Broken: F-C in O=C(c1ccc(F)cc1)C1CO1 530.7, C-H in methane, C 438.0
Formed: F-C in fluoromethane, CF 461.5, C-H in O=C(c1ccccc1)C1CO1 472.0
ΔH = 968.7 - 933.5 = 35.2 kJ/mol

ethylene oxide, C1CO1 + bromine, BrBr -> hydrogen bromide, Br + bromooxirane, BrC1CO1
Broken: H-C in ethylene oxide, C1CO1 434.8, Br-Br in bromine, BrBr 192.5
Formed: H-Br in hydrogen bromide, Br 364.7, C-Br in bromooxirane, BrC1CO1 310.6
ΔH = 627.3 - 675.3 = -48.0 kJ/mol

oxiranyloxirane, C1OC1C1CO1 + bromine, BrBr -> 2 bromooxirane, BrC1CO1
Broken: C-C in oxiranyloxirane, C1OC1C1CO1 424.3, Br-Br in bromine, BrBr 192.5
Formed: C-Br in bromooxirane, BrC1CO1 310.6, C-Br in bromooxirane, BrC1CO1 310.6
ΔH = 616.8 - 621.2 = -4.4 kJ/mol

acetyloxirane, CC(=O)C1CO1 + bromine, BrBr -> hydrogen bromide, Br + CC(=O)C1OC1Br
Broken: H-C in acetyloxirane, CC(=O)C1CO1 434.5, Br-Br in bromine, BrBr 192.5
Formed: H-Br in hydrogen bromide, Br 364.7, C-Br in CC(=O)C1OC1Br 305.4
ΔH = 627.0 - 670.1 = -43.1 kJ/mol

methyloxirane, CC1CO1 + chloromethane, CCl -> ethane, CC + chlorooxirane, ClC1CO1
Broken: C-C in methyloxirane, CC1CO1 404.7, C-Cl in chloromethane, CCl 349.7
Formed: C-C in ethane, CC 376.5, C-Cl in chlorooxirane, ClC1CO1 373.3
ΔH = 754.4 - 749.8 = 4.6 kJ/mol

dimethylaminooxirane, CN(C)C1CO1 + hydrogen, [H][H] -> methane, C + CNC1CO1
Broken: C-N in dimethylaminooxirane, CN(C)C1CO1 328.0, H-H in hydrogen, [H][H] 435.4
Formed: C-H in methane, C 438.0, N-H in CNC1CO1 403.6
ΔH = 763.4 - 841.6 = -78.2 kJ/mol

methoxyoxirane, COC1CO1 + chloromethane, CCl -> dimethyl ether, COC + chlorooxirane, ClC1CO1
Broken: O-C in methoxyoxirane, COC1CO1 403.6, C-Cl in chloromethane, CCl 349.7
Formed: O-C in dimethyl ether, COC 349.5, C-Cl in chlorooxirane, ClC1CO1 373.3
ΔH = 753.3 - 722.8 = 30.5 kJ/mol